Calculated reaction enthalpies from bond strengths (gas phase, 298.15 K, bond dissociation enthalpies in kJ/mol, from a machine-learned potential, ±2 kJ/mol)

CN(C)C(=O)CC(N)=O + ClCl -> Cl + CN(C)C(=O)C(Cl)C(N)=O: ΔH -97.6 kJ/mol
  broken: H-C in CN(C)C(=O)CC(N)=O 389.6, Cl-Cl in ClCl 242.0
  formed: H-Cl in Cl 431.1, C-Cl in CN(C)C(=O)C(Cl)C(N)=O 298.1

COC(=O)CC(=O)OC(C)=O + OO -> CC(=O)OC(=O)O + COC(=O)CO: ΔH -280.1 kJ/mol
  broken: C-C in COC(=O)CC(=O)OC(C)=O 354.9, O-O in OO 209.5
  formed: C-O in CC(=O)OC(=O)O 464.2, C-O in COC(=O)CO 380.3

COCC(=O)CC(=O)C#N + C -> CC(=O)CC(=O)C#N + COC: ΔH 20.6 kJ/mol
  broken: C-C in COCC(=O)CC(=O)C#N 345.3, C-H in C 438.0
  formed: C-C in CC(=O)CC(=O)C#N 360.7, C-H in COC 402.0

COCC(=O)CC(=O)C(F)F + CCl -> C + COCC(=O)CC(=O)C(F)(F)Cl: ΔH -19.2 kJ/mol
  broken: H-C in COCC(=O)CC(=O)C(F)F 392.9, C-Cl in CCl 349.7
  formed: H-C in C 438.0, C-Cl in COCC(=O)CC(=O)C(F)(F)Cl 323.8

CP(C)C(=O)CC(=O)O + C -> CC(=O)CC(=O)O + CPC: ΔH 16.8 kJ/mol
  broken: C-P in CP(C)C(=O)CC(=O)O 273.9, C-H in C 438.0
  formed: C-C in CC(=O)CC(=O)O 359.8, P-H in CPC 335.3